**Computed geometry (isolated molecules, Å, at the energy minimum)**

N/C=C\CCc1ccccc1, C10H13N:

24
C10H13N
N 0.0449 -1.8853 1.2765
C -2.7447 0.2303 -0.7889
C 1.4935 0.9750 -0.7294
H -3.8047 0.0191 -0.7903
H 0.0841 -0.4936 -2.5090
C -1.9187 -0.3296 -1.7585
H -0.4121 1.9877 0.9345
H 1.8893 1.0474 -1.7444
H -0.1484 -1.5970 0.3297
H 1.9211 -1.1247 -0.5020
H 3.2702 -0.0770 -0.1233
C -0.5557 -0.0550 -1.7529
C 1.8654 -0.2758 1.4591
H -2.3345 -0.9753 -2.5194
C 0.8907 -1.0314 1.9822
C 2.1917 -0.1907 -0.0019
H 0.7543 -1.0565 3.0553
H -0.8116 -2.0933 1.7599
H 1.7276 1.9099 -0.2182
H -2.8366 1.5153 0.9269
C -0.8349 1.3433 0.1756
C -2.1993 1.0719 0.1745
C 0.0058 0.7783 -0.7826
H 2.4627 0.3072 2.1467

Rotational constants (GHz): 1.738, 0.881, 0.763

CCc1ccc2cnncc2n1, C9H9N3:

21
C9H9N3
C 0.8469 -1.2305 1.1123
C 1.0101 0.1270 1.0853
C -0.5516 -3.1584 0.3058
C -1.0594 -0.9078 -0.3247
H 1.8144 0.6019 1.6301
H 2.2673 2.3406 -0.6779
N -0.8971 0.4393 -0.3514
H -0.6497 2.8896 0.1000
H 1.4211 3.8734 -0.8924
N -2.3703 -2.7913 -1.0685
H 0.9109 2.4476 -1.8009
C -2.1302 -1.5055 -1.0409
C 0.3167 2.4220 0.2773
H 0.6976 2.7782 1.2354
N -1.5576 -3.6449 -0.3743
C 1.2899 2.7942 -0.8409
C 0.1098 0.9376 0.3391
C -0.2284 -1.7798 0.3829
H 1.5118 -1.8711 1.6758
H 0.0515 -3.8880 0.8337
H -2.8036 -0.8744 -1.6058

Rotational constants (GHz): 2.474, 0.613, 0.515

[N-]=[N+]=NC(=O)CCCN, C4H8N4O:

17
C4H8N4O
N -0.2930 2.5055 2.6246
C 0.8808 -0.4828 -0.8553
O 0.0343 2.0380 0.1346
N -0.6736 3.5085 2.9581
C 0.8002 -0.1987 0.6347
N 0.1314 1.3630 2.3502
H -1.0987 0.2002 -1.3161
H -2.1268 -1.8731 -1.1898
H 0.1485 -0.9192 1.1300
C -0.4865 -0.6829 -1.4938
H 1.3964 0.3333 -1.3613
H 1.7773 -0.2822 1.1148
H -0.3607 -0.7747 -2.5772
C 0.2842 1.1773 0.9411
H 1.4778 -1.3853 -1.0051
H -0.7291 -2.6940 -1.1985
N -1.1625 -1.8329 -0.8912

Rotational constants (GHz): 4.168, 0.745, 0.742

CC(=O)CC(O)(O)Cc1ccc(C(F)(F)F)cc1, C12H13F3O3:

31
C12H13F3O3
C 0.3794 1.0578 -2.9591
H 1.6755 -2.0676 -3.1457
H 0.2942 -2.3348 -1.1142
H -1.9287 0.9784 5.0518
F 1.4000 -0.5479 -5.7051
C 1.9491 0.1162 -4.6766
F 2.0906 1.3872 -5.0634
H -1.7029 -1.4669 0.1583
C -0.4671 -0.0169 3.8580
H -1.7605 -1.2644 2.7128
H 0.8078 1.0478 0.6613
C 1.1234 -0.0127 -3.4326
F 3.1785 -0.3887 -4.5098
C -0.4294 -0.2539 1.3700
H 0.4074 2.0070 -3.4727
H -2.0711 0.2626 0.1082
O 0.5430 -1.2542 1.3981
H -0.8238 2.0369 4.1888
C -1.2647 -0.4704 0.1051
C -0.8874 1.1065 4.7548
C 1.0887 -1.2396 -2.7737
O 0.5166 -0.6940 4.0884
O 0.1603 1.0324 1.3733
H 0.8940 -1.2793 2.3015
H -0.2462 1.1545 5.6287
C -1.3061 -0.2774 2.6212
H -0.9856 1.7298 -1.4491
H -2.0934 0.4678 2.5264
C -0.4484 -0.3232 -1.1476
C 0.3089 -1.3901 -1.6381
C -0.4020 0.8970 -1.8188

Rotational constants (GHz): 1.287, 0.150, 0.148